Conformers (computed, isolated molecules, atoms numbered as in the SMILES, hydrogens last, ±0.1 kcal/mol)

CC(=O)O[N@]1C[C@H]1[C@@H]1CO1:

conformer: shape | energy above the lowest (kcal/mol)
1: C1-C2-O4-N5 176°; C2-O4-N5-C6 150°; C6-C7-C8-C9 98° | 0.00
2: C1-C2-O4-N5 176°; C2-O4-N5-C6 144°; C6-C7-C8-C9 -11° | 1.50
3: C1-C2-O4-N5 -175°; C2-O4-N5-C6 -85°; C6-C7-C8-C9 19° | 2.19
4: C1-C2-O4-N5 -177°; C2-O4-N5-C6 -84°; C6-C7-C8-C9 -14° | 2.31
5: C1-C2-O4-N5 -2°; C2-O4-N5-C6 169°; C6-C7-C8-C9 -133° | 2.32

CC(=O)O[N@]1C[C@@H]1[C@H]1CO1:

1: C1-C2-O4-N5 -3°; C2-O4-N5-C6 167°; C6-C7-C8-C9 133° | 0.00
2: C1-C2-O4-N5 180°; C2-O4-N5-C6 164°; C6-C7-C8-C9 133° | 0.24
3: C1-C2-O4-N5 180°; C2-O4-N5-C6 163°; C6-C7-C8-C9 129° | 0.26
4: C1-C2-O4-N5 174°; C2-O4-N5-C6 147°; C6-C7-C8-C9 -5° | 0.27

CC(=O)O[N@]1C[C@@H]1[C@@H]1CO1:

1: C1-C2-O4-N5 176°; C2-O4-N5-C6 149°; C6-C7-C8-C9 65° | 0.00
2: C1-C2-O4-N5 176°; C2-O4-N5-C6 149°; C6-C7-C8-C9 63° | 0.13
3: C1-C2-O4-N5 175°; C2-O4-N5-C6 156°; C6-C7-C8-C9 -168° | 0.96
4: C1-C2-O4-N5 -178°; C2-O4-N5-C6 -79°; C6-C7-C8-C9 69° | 1.11

CO[C@H](O)CS:

1: C1-O2-C3-O4 -63°; O2-C3-O4-H11 -74°; O2-C3-C5-S6 68°; C3-C5-S6-H14 -62° | 0.00
2: C1-O2-C3-O4 -70°; O2-C3-O4-H11 -59°; O2-C3-C5-S6 -66°; C3-C5-S6-H14 58° | 1.93
3: C1-O2-C3-O4 -156°; O2-C3-O4-H11 -75°; O2-C3-C5-S6 65°; C3-C5-S6-H14 -59° | 3.70
4: C1-O2-C3-O4 -70°; O2-C3-O4-H11 84°; O2-C3-C5-S6 -65°; C3-C5-S6-H14 60° | 3.78
5: C1-O2-C3-O4 64°; O2-C3-O4-H11 64°; O2-C3-C5-S6 -166°; C3-C5-S6-H14 -61° | 3.82

Nc1ccc(CC(=O)NCCCl)cc1:

1: H15-N1-C2-C3 157°; C4-C5-C6-C7 100°; C5-C6-C7-O8 175°; C6-C7-N9-C10 173°; C7-N9-C10-C11 -74° | 0.00
2: H15-N1-C2-C3 -27°; C4-C5-C6-C7 -95°; C5-C6-C7-O8 -172°; C6-C7-N9-C10 -176°; C7-N9-C10-C11 77° | 0.01
3: H15-N1-C2-C3 -26°; C4-C5-C6-C7 -91°; C5-C6-C7-O8 -178°; C6-C7-N9-C10 -175°; C7-N9-C10-C11 75° | 0.02
4: H15-N1-C2-C3 -157°; C4-C5-C6-C7 98°; C5-C6-C7-O8 176°; C6-C7-N9-C10 172°; C7-N9-C10-C11 -75° | 0.05

O=C(O[C@H](/C=N/OCCO)C(=O)Nc1ccncc1)[C@H]1CCNC1:

1: O1-C2-O3-C4 -6°; C2-O3-C4-C5 -80°; O3-C4-C5-N6 4°; C5-N6-O7-C8 178°; N6-O7-C8-C9 169° | 0.00
2: O1-C2-O3-C4 8°; C2-O3-C4-C5 -169°; O3-C4-C5-N6 145°; C5-N6-O7-C8 172°; N6-O7-C8-C9 168° | 0.43
3: O1-C2-O3-C4 5°; C2-O3-C4-C5 -177°; O3-C4-C5-N6 128°; C5-N6-O7-C8 -179°; N6-O7-C8-C9 -63°; hydrogen bond O10-H···N6 2.12 Å | 1.25
4: O1-C2-O3-C4 -7°; C2-O3-C4-C5 -149°; O3-C4-C5-N6 116°; C5-N6-O7-C8 -179°; N6-O7-C8-C9 -177°; hydrogen bond N13-H···O1 1.99 Å | 1.60
5: O1-C2-O3-C4 -5°; C2-O3-C4-C5 -138°; O3-C4-C5-N6 115°; C5-N6-O7-C8 -180°; N6-O7-C8-C9 173° | 2.43